## Deprotonation enthalpies, calculated (gas phase, 298.15 K, ±0.6 kcal/mol)

### CC(C)C#[N+][O-]

| ion formed | atom | deprotonation enthalpy (kcal/mol) |
| --- | --- | --- |
| C[C-](C)C#[N+][O-] | C | 368.5 |

### CNc1c(C(=O)Nc2cccc(O[Si](C)(C)C)c2)cnnc1Br

| ion formed | atom | deprotonation enthalpy (kcal/mol) |
| --- | --- | --- |
| CNc1c(C(=O)[N-]c2cccc(O[Si](C)(C)C)c2)cnnc1Br | N | 327.6 |
| C[N-]c1c(C(=O)Nc2cccc(O[Si](C)(C)C)c2)cnnc1Br | N | 333.1 |